# Bond strengths of N#Cc1ccc(C=CN=[N+]=[N-])cc1, computed (isolated molecules, 298.15 K, ±2 kJ/mol)

bond: radicals formed; bond dissociation enthalpy (kJ/mol)
C-N: [CH]=Cc1ccc(C#N)cc1 + [N]=[N+]=[N-]; 361
C-H: N#Cc1ccc([C]=CN=[N+]=[N-])cc1 + [H] (hydrogen atom); 446
C-H: N#Cc1ccc(C=[C]N=[N+]=[N-])cc1 + [H] (hydrogen atom); 451
C-H: N#Cc1c[c]c(C=CN=[N+]=[N-])cc1 + [H] (hydrogen atom); 470
C-H: N#Cc1[c]cc(C=CN=[N+]=[N-])cc1 + [H] (hydrogen atom); 478
C-C: N#Cc1cc[c]cc1 + [CH]=CN=[N+]=[N-]; 497
C-C: [C]#N + [N-]=[N+]=NC=Cc1cc[c]cc1; 562